Conformers, computed (gas phase, atoms numbered as in the SMILES, hydrogens last, ±0.004 eV)

C[C@]12SCC[C@]1(O)[C@@H](C(=O)OC[N+](=O)[O-])C[C@@H]2C(F)F

conformer: shape | relative energy (eV)
1: C5-C6-O7-H28 72°; C6-C8-C9-O10 124°; C8-C9-O11-C12 -175°; C9-O11-C12-N13 81°; O11-C12-N13-O14 175° | 0.000
2: C5-C6-O7-H28 72°; C6-C8-C9-O10 -67°; C8-C9-O11-C12 178°; C9-O11-C12-N13 -79°; O11-C12-N13-O14 1° | 0.053
3: C5-C6-O7-H28 -57°; C6-C8-C9-O10 114°; C8-C9-O11-C12 174°; C9-O11-C12-N13 -82°; O11-C12-N13-O14 3°; hydrogen bond O7-H···O14 2.05 Å | 0.086
4: C5-C6-O7-H28 71°; C6-C8-C9-O10 -65°; C8-C9-O11-C12 177°; C9-O11-C12-N13 -79°; O11-C12-N13-O14 3° | 0.095
5: C5-C6-O7-H28 -66°; C6-C8-C9-O10 -91°; C8-C9-O11-C12 -171°; C9-O11-C12-N13 76°; O11-C12-N13-O14 -179°; hydrogen bond O7-H···O15 2.03 Å | 0.138

C[C@]12SCC[C@@]1(O)[C@H](C(=O)OC[N+](=O)[O-])C[C@H]2C(F)F

1: C5-C6-O7-H28 54°; C6-C8-C9-O10 -109°; C8-C9-O11-C12 -176°; C9-O11-C12-N13 87°; O11-C12-N13-O14 -2°; hydrogen bond O7-H···O14 1.99 Å | 0.000
2: C5-C6-O7-H28 71°; C6-C8-C9-O10 4°; C8-C9-O11-C12 173°; C9-O11-C12-N13 -77°; O11-C12-N13-O14 -175°; hydrogen bond O7-H···O10 2.01 Å | 0.045
3: C5-C6-O7-H28 55°; C6-C8-C9-O10 -110°; C8-C9-O11-C12 -177°; C9-O11-C12-N13 89°; O11-C12-N13-O14 -3°; hydrogen bond O7-H···O14 1.97 Å | 0.067
4: C5-C6-O7-H28 176°; C6-C8-C9-O10 -14°; C8-C9-O11-C12 -177°; C9-O11-C12-N13 79°; O11-C12-N13-O14 176°; hydrogen bond O7-H···O10 2.03 Å | 0.084
5: C5-C6-O7-H28 -51°; C6-C8-C9-O10 67°; C8-C9-O11-C12 -177°; C9-O11-C12-N13 79°; O11-C12-N13-O14 -3° | 0.135

C[C@]12SCC[C@]1(S(C)(=O)=O)C[C@H]2S(=O)(=O)c1ccnnc1

1: C5-C6-S7-C8 83°; C11-C12-S13-O14 72°; C12-S13-C16-C17 107° | 0.000
2: C5-C6-S7-C8 -85°; C11-C12-S13-O14 -135°; C12-S13-C16-C17 -118° | 0.005
3: C5-C6-S7-C8 41°; C11-C12-S13-O14 -144°; C12-S13-C16-C17 -120° | 0.038
4: C5-C6-S7-C8 76°; C11-C12-S13-O14 -49°; C12-S13-C16-C17 100° | 0.051
5: C5-C6-S7-C8 76°; C11-C12-S13-O14 88°; C12-S13-C16-C17 -86° | 0.054

C[C@]12SCC[C@]1(S(C)(=O)=O)C[C@@H]2S(=O)(=O)c1ccnnc1

1: C5-C6-S7-C8 -85°; C11-C12-S13-O14 -162°; C12-S13-C16-C17 86° | 0.000
2: C5-C6-S7-C8 37°; C11-C12-S13-O14 -25°; C12-S13-C16-C17 -95° | 0.010
3: C5-C6-S7-C8 -84°; C11-C12-S13-O14 -159°; C12-S13-C16-C17 -101° | 0.026
4: C5-C6-S7-C8 -85°; C11-C12-S13-O14 -53°; C12-S13-C16-C17 112° | 0.049
5: C5-C6-S7-C8 37°; C11-C12-S13-O14 80°; C12-S13-C16-C17 112° | 0.068

C[C@]12SCOCC[C@]1(CCO)CCN2CO

1: C7-C8-C9-C10 -159°; C8-C9-C10-O11 -75°; C9-C10-O11-H30 50°; C13-N14-C15-O16 69°; N14-C15-O16-H37 58°; hydrogen bond O11-H···N14 1.86 Å | 0.000
2: C7-C8-C9-C10 -157°; C8-C9-C10-O11 -76°; C9-C10-O11-H30 48°; C13-N14-C15-O16 -56°; N14-C15-O16-H37 91°; hydrogen bond O11-H···N14 1.89 Å | 0.059
3: C7-C8-C9-C10 -160°; C8-C9-C10-O11 -74°; C9-C10-O11-H30 51°; C13-N14-C15-O16 68°; N14-C15-O16-H37 59°; hydrogen bond O11-H···N14 1.88 Å | 0.067
4: C7-C8-C9-C10 -176°; C8-C9-C10-O11 169°; C9-C10-O11-H30 65°; C13-N14-C15-O16 72°; N14-C15-O16-H37 54° | 0.117
5: C7-C8-C9-C10 -51°; C8-C9-C10-O11 -179°; C9-C10-O11-H30 56°; C13-N14-C15-O16 73°; N14-C15-O16-H37 54° | 0.118

C[C@]12SCOCC[C@@]1(CCO)CCN2CO

1: C7-C8-C9-C10 174°; C8-C9-C10-O11 -169°; C9-C10-O11-H30 -176°; C13-N14-C15-O16 57°; N14-C15-O16-H37 67° | 0.000
2: C7-C8-C9-C10 48°; C8-C9-C10-O11 169°; C9-C10-O11-H30 62°; C13-N14-C15-O16 -61°; N14-C15-O16-H37 84° | 0.001
3: C7-C8-C9-C10 174°; C8-C9-C10-O11 -167°; C9-C10-O11-H30 -67°; C13-N14-C15-O16 58°; N14-C15-O16-H37 67° | 0.017
4: C7-C8-C9-C10 53°; C8-C9-C10-O11 174°; C9-C10-O11-H30 -59°; C13-N14-C15-O16 70°; N14-C15-O16-H37 56° | 0.047
5: C7-C8-C9-C10 -58°; C8-C9-C10-O11 -168°; C9-C10-O11-H30 -64°; C13-N14-C15-O16 70°; N14-C15-O16-H37 55° | 0.064